Calculated enthalpies of isomers (isolated molecules, 298.15 K)

C10H16F3N3O2 (±3 kJ/mol)

isomer: enthalpy above the lowest of these (kJ/mol)
N[C@H]1NCN(C=O)[C@@H]2CCCC[C@]12OC(F)(F)F: 0
CCOC[C@H](N)[C@](N)(c1ncoc1C)C(F)(F)F: 106
C#C[C@]1(OC)CC[C@@H](CO)[C@@](NN)(C(F)(F)F)N1: 362

C10H11Cl2FN2OS2 (±1.2 kJ/mol)

O=C[C@H]1[C@H](F)C[C@H](CSc2nnc(Cl)s2)C[C@H]1Cl: 0
O=C[C@H]1[C@@H](Cl)C[C@@H](CSc2nnc(Cl)s2)C[C@H]1F: 8
O=C[C@H]1[C@H](F)C[C@@H](CSc2nnc(Cl)s2)C[C@H]1Cl: 10
O=C[C@H]1[C@@H](Cl)C[C@H](CSc2nnc(Cl)s2)C[C@H]1F: 11

C14H17F3N4O2 (±1.4 kJ/mol)

O=C(Nc1ccnc(OC(F)(F)F)c1)N[C@H]1C[C@H]2NCCC[C@H]21: 0
O=C(Nc1ccnc(OC(F)(F)F)c1)N[C@H]1C[C@@H]2NCCC[C@@H]21: 6
O=C(Nc1ccnc(OC(F)(F)F)c1)N[C@H]1C[C@H]2NCCC[C@@H]21: 26
O=C(Nc1ccnc(OC(F)(F)F)c1)N[C@H]1C[C@@H]2NCCC[C@H]21: 34